Conformers of C=C[C@H](C[C@H](C=C)C(=O)OC)c1ccccc1 (calculated, isolated molecules, atoms numbered as in the SMILES, hydrogens last, machine-learned potential, ±0.004 eV)

conformer,shape,energy above the lowest (eV)
1,C1-C2-C3-C4 -115°; C2-C3-C4-C5 179°; C3-C4-C5-C6 -65°; C4-C5-C6-C7 113°; C4-C5-C8-O9 90°,0.000
2,C1-C2-C3-C4 6°; C2-C3-C4-C5 173°; C3-C4-C5-C6 -162°; C4-C5-C6-C7 119°; C4-C5-C8-O9 50°,0.003
3,C1-C2-C3-C4 -113°; C2-C3-C4-C5 61°; C3-C4-C5-C6 179°; C4-C5-C6-C7 121°; C4-C5-C8-O9 42°,0.015
4,C1-C2-C3-C4 -108°; C2-C3-C4-C5 66°; C3-C4-C5-C6 179°; C4-C5-C6-C7 121°; C4-C5-C8-O9 -118°,0.031